# Calculated geometry (isolated molecules, Å, at the energy minimum)

## CC(=O)C/C=C/C=C\C=C/N(C)C, C11H17NO

30
CC(=O)C/C=C/C=C\C=C/N(C)C
O 2.06 -4.38 1.82
H 2.05 -1.35 2.74
H -2.13 4.52 -2.64
N -2.59 2.63 -1.80
C -2.60 1.80 -2.97
C -0.39 0.30 -1.35
H -3.00 4.55 -1.10
C 2.75 -3.65 3.98
H 2.77 -4.71 4.22
H -3.45 2.07 -3.59
C 2.49 -2.04 2.01
H -0.71 0.27 -2.38
C -1.73 2.38 -0.75
H -1.85 3.12 0.04
C 0.46 -0.68 -0.96
H 2.01 -3.14 4.61
C 1.89 -1.84 0.66
C 1.03 -0.86 0.36
C -0.85 1.38 -0.51
C -2.90 4.02 -2.05
H -1.69 1.91 -3.58
H -0.41 1.44 0.48
H 0.75 -1.42 -1.70
C 2.39 -3.46 2.53
H -3.85 4.10 -2.59
H 3.72 -3.20 4.19
H -2.70 0.75 -2.69
H 2.18 -2.55 -0.11
H 3.56 -1.80 1.99
H 0.73 -0.17 1.14

Rotational constants (GHz): 2.811, 0.191, 0.185

## CC(=O)C/C=C/C=C\C=C\N(C)C, C11H17NO

30
CC(=O)C/C=C/C=C\C=C\N(C)C
N -0.90 3.19 1.81
C -0.84 1.42 0.13
H 1.19 2.94 1.64
C 0.14 -1.07 -1.38
H -0.08 -2.49 -2.91
H -1.06 4.97 2.88
H -2.27 2.95 0.28
H 0.07 0.99 0.51
C -1.37 2.53 0.70
C 0.37 2.77 2.35
C 0.99 -4.48 0.12
H 1.88 -4.34 0.74
H 0.76 -0.73 -0.55
H 0.27 -3.71 0.40
C -1.07 -0.31 -1.66
H 0.56 3.33 3.26
C 1.38 -4.33 -1.33
H -2.15 4.83 1.50
C 1.77 -2.93 -1.78
H 2.34 -2.44 -1.00
H 2.38 -3.04 -2.67
O 1.35 -5.26 -2.11
H 0.33 1.71 2.59
C -1.14 4.62 1.85
H -2.42 1.24 -1.32
H 0.58 -5.47 0.29
H -1.67 -0.67 -2.49
H -0.43 5.18 1.23
C 0.53 -2.14 -2.08
C -1.49 0.78 -0.99

Rotational constants (GHz): 1.889, 0.217, 0.203

## N[C@H](CCO)C(=O)NC[C@@H]1CO1, C7H14N2O3

26
N[C@H](CCO)C(=O)NC[C@@H]1CO1
H 3.02 -1.15 0.24
C -1.99 -1.37 -1.75
H 2.37 1.08 0.42
C 1.61 0.31 0.58
O -2.05 -2.38 -0.74
C 0.79 0.70 1.81
C -2.49 -1.05 -0.42
O 0.66 3.03 1.10
H -2.71 -1.51 -2.55
C -0.06 1.95 1.64
N 0.32 -0.85 -1.11
H -0.24 -1.75 -2.90
C -0.61 -0.99 -2.21
H -0.93 1.73 1.01
H 1.50 0.85 2.63
H 2.44 -1.14 1.76
O 0.44 1.41 -1.20
H -1.86 -0.52 0.27
H -0.43 2.26 2.61
H 0.60 -1.65 -0.57
H 0.74 2.85 0.16
C 0.74 0.34 -0.67
H 0.15 -0.15 2.08
N 2.18 -1.02 0.79
H -0.64 -0.04 -2.73
H -3.56 -0.95 -0.27

Rotational constants (GHz): 1.358, 0.580, 0.540

## C#CC[C@](N)(C#N)COc1ccccc1, C12H12N2O

27
C#CC[C@](N)(C#N)COc1ccccc1
C -3.85 0.89 2.25
H 0.93 0.91 0.69
H 2.99 -1.25 0.31
N 1.13 -1.59 -1.56
H -0.50 0.38 2.41
C 2.99 -0.47 -0.45
O -0.68 0.06 -0.29
H -5.01 0.84 0.45
N 1.43 1.68 -2.68
C 1.55 -0.33 -0.97
H 5.32 -1.35 -3.22
H -4.69 1.10 2.89
C -1.48 0.48 1.97
H 1.72 -1.81 -2.36
C 1.48 0.80 -1.92
C 0.63 -0.03 0.21
H -3.07 0.36 -1.02
C 3.92 -0.81 -1.52
H 0.17 -1.53 -1.87
H -2.42 0.87 3.85
H 3.30 0.47 0.02
C -1.68 0.34 0.60
C -2.57 0.76 2.79
C -4.03 0.74 0.88
H 0.72 -0.86 0.92
C 4.65 -1.11 -2.43
C -2.95 0.47 0.05

Rotational constants (GHz): 1.780, 0.266, 0.252

## O=[N+]([O-])c1cc(Br)[nH]n1, C3H2BrN3O2

11
O=[N+]([O-])c1cc(Br)[nH]n1
Br -0.18 -3.28 0.63
C 0.02 0.66 -0.07
C -0.04 -1.49 0.15
H -0.59 -0.24 1.89
N 0.35 -1.12 -1.09
H 0.59 -1.72 -1.86
N -0.06 2.09 0.17
N 0.39 0.20 -1.25
O 0.21 2.84 -0.75
C -0.27 -0.34 0.87
O -0.41 2.42 1.30

Rotational constants (GHz): 4.424, 0.487, 0.439

## OB(O)CC(=S)OCCCl, C4H8BClO3S

18
OB(O)CC(=S)OCCCl
H -0.28 -2.31 0.59
H 2.85 0.42 -0.86
B 1.48 1.58 -1.56
O 2.67 0.93 -1.66
H -2.70 -1.81 0.01
C 0.55 1.53 -0.27
S 1.86 -0.51 1.08
C -0.87 -1.56 1.12
C 0.54 0.22 0.44
H 0.96 2.28 0.41
O 1.06 2.37 -2.59
H -2.50 -2.90 1.40
H -0.47 1.82 -0.53
H 1.70 2.39 -3.30
Cl -3.31 -0.79 2.03
O -0.69 -0.29 0.48
C -2.34 -1.89 1.03
H -0.53 -1.50 2.15

Rotational constants (GHz): 1.695, 0.418, 0.359